Calculated conformers (isolated molecules, atoms numbered as in the SMILES, hydrogens last, machine-learned potential, ±0.4 kJ/mol)

CO[C@@](C)(O)N(C)C

{"conformer": "1", "shape": "C1-O2-C3-C4 -170°; O2-C3-O5-H15 83°; O2-C3-N6-C7 50°", "delta_e_kj_per_mol": 0.0}
{"conformer": "2", "shape": "C1-O2-C3-C4 -55°; O2-C3-O5-H15 67°; O2-C3-N6-C7 52°", "delta_e_kj_per_mol": 2.5}
{"conformer": "3", "shape": "C1-O2-C3-C4 62°; O2-C3-O5-H15 30°; O2-C3-N6-C7 -59°", "delta_e_kj_per_mol": 4.0}
{"conformer": "4", "shape": "C1-O2-C3-C4 -60°; O2-C3-O5-H15 162°; O2-C3-N6-C7 -51°", "delta_e_kj_per_mol": 8.0}
{"conformer": "5", "shape": "C1-O2-C3-C4 -56°; O2-C3-O5-H15 54°; O2-C3-N6-C7 177°", "delta_e_kj_per_mol": 10.3}

CO[C@@](C)(O)NC(C)=O

{"conformer": "1", "shape": "C1-O2-C3-C4 -168°; O2-C3-O5-H16 163°; O2-C3-N6-C7 -165°; C3-N6-C7-C8 -172°; hydrogen bond O5-H···O9 1.85 Å", "delta_e_kj_per_mol": 0.0}
{"conformer": "2", "shape": "C1-O2-C3-C4 -65°; O2-C3-O5-H16 167°; O2-C3-N6-C7 -163°; C3-N6-C7-C8 175°; hydrogen bond O5-H···O9 1.98 Å", "delta_e_kj_per_mol": 4.6}
{"conformer": "3", "shape": "C1-O2-C3-C4 171°; O2-C3-O5-H16 -59°; O2-C3-N6-C7 62°; C3-N6-C7-C8 179°", "delta_e_kj_per_mol": 13.7}
{"conformer": "4", "shape": "C1-O2-C3-C4 177°; O2-C3-O5-H16 -64°; O2-C3-N6-C7 54°; C3-N6-C7-C8 5°", "delta_e_kj_per_mol": 19.8}
{"conformer": "5", "shape": "C1-O2-C3-C4 44°; O2-C3-O5-H16 170°; O2-C3-N6-C7 -161°; C3-N6-C7-C8 170°; hydrogen bond O5-H···O9 2.04 Å", "delta_e_kj_per_mol": 19.9}

CO[C@@](C)(O)OC(C)=O

{"conformer": "1", "shape": "C1-O2-C3-C4 -175°; O2-C3-O5-H16 173°; O2-C3-O6-C7 -170°; C3-O6-C7-C8 -178°; hydrogen bond O5-H···O9 1.91 Å", "delta_e_kj_per_mol": 0.0}
{"conformer": "2", "shape": "C1-O2-C3-C4 -66°; O2-C3-O5-H16 60°; O2-C3-O6-C7 -71°; C3-O6-C7-C8 174°; hydrogen bond O5-H···O9 1.90 Å", "delta_e_kj_per_mol": 6.0}
{"conformer": "3", "shape": "C1-O2-C3-C4 56°; O2-C3-O5-H16 56°; O2-C3-O6-C7 -69°; C3-O6-C7-C8 178°; hydrogen bond O5-H···O9 1.97 Å", "delta_e_kj_per_mol": 7.6}
{"conformer": "4", "shape": "C1-O2-C3-C4 -70°; O2-C3-O5-H16 173°; O2-C3-O6-C7 -167°; C3-O6-C7-C8 180°; hydrogen bond O5-H···O9 1.97 Å", "delta_e_kj_per_mol": 15.5}
{"conformer": "5", "shape": "C1-O2-C3-C4 52°; O2-C3-O5-H16 172°; O2-C3-O6-C7 -164°; C3-O6-C7-C8 -180°; hydrogen bond O5-H···O9 1.96 Å", "delta_e_kj_per_mol": 15.8}

CO[C@@](C)(O)S

{"conformer": "1", "shape": "C1-O2-C3-C4 -168°; O2-C3-O5-H13 82°; O2-C3-S6-H14 -176°", "delta_e_kj_per_mol": 0.0}
{"conformer": "2", "shape": "C1-O2-C3-C4 -55°; O2-C3-O5-H13 62°; O2-C3-S6-H14 -175°", "delta_e_kj_per_mol": 0.7}
{"conformer": "3", "shape": "C1-O2-C3-C4 -55°; O2-C3-O5-H13 61°; O2-C3-S6-H14 31°", "delta_e_kj_per_mol": 3.7}
{"conformer": "4", "shape": "C1-O2-C3-C4 52°; O2-C3-O5-H13 57°; O2-C3-S6-H14 180°", "delta_e_kj_per_mol": 3.7}
{"conformer": "5", "shape": "C1-O2-C3-C4 64°; O2-C3-O5-H13 40°; O2-C3-S6-H14 74°", "delta_e_kj_per_mol": 8.3}

CO[C@@](C)(O)[S@@](C)=O

{"conformer": "1", "shape": "C1-O2-C3-C4 -172°; O2-C3-O5-H15 92°; O2-C3-S6-C7 158°; hydrogen bond O5-H···O8 1.83 Å", "delta_e_kj_per_mol": 0.0}
{"conformer": "2", "shape": "C1-O2-C3-C4 -79°; O2-C3-O5-H15 76°; O2-C3-S6-C7 166°; hydrogen bond O5-H···O8 1.90 Å", "delta_e_kj_per_mol": 4.2}
{"conformer": "3", "shape": "C1-O2-C3-C4 -164°; O2-C3-O5-H15 157°; O2-C3-S6-C7 82°; hydrogen bond O5-H···O8 2.09 Å", "delta_e_kj_per_mol": 9.5}
{"conformer": "4", "shape": "C1-O2-C3-C4 51°; O2-C3-O5-H15 73°; O2-C3-S6-C7 173°; hydrogen bond O5-H···O8 1.96 Å", "delta_e_kj_per_mol": 10.0}
{"conformer": "5", "shape": "C1-O2-C3-C4 -66°; O2-C3-O5-H15 161°; O2-C3-S6-C7 76°; hydrogen bond O5-H···O8 2.29 Å", "delta_e_kj_per_mol": 17.2}

CO[C@@](C)(O)[Si](C)(C)C

{"conformer": "1", "shape": "C1-O2-C3-C4 -52°; O2-C3-O5-H16 59°; O2-C3-Si6-C7 -62°", "delta_e_kj_per_mol": 0.0}
{"conformer": "2", "shape": "C1-O2-C3-C4 179°; O2-C3-O5-H16 -65°; O2-C3-Si6-C7 162°", "delta_e_kj_per_mol": 1.7}
{"conformer": "3", "shape": "C1-O2-C3-C4 -62°; O2-C3-O5-H16 -90°; O2-C3-Si6-C7 61°", "delta_e_kj_per_mol": 7.3}
{"conformer": "4", "shape": "C1-O2-C3-C4 47°; O2-C3-O5-H16 -47°; O2-C3-Si6-C7 -50°", "delta_e_kj_per_mol": 16.4}